**Electron affinities of radicals (calculated, gas phase, 298.15 K, from a machine-learned potential, ±0.6 kcal/mol)**

radical: anion, electron affinity (kcal/mol)
- [CH2]S(=O)(=O)C(C)=Cc1ccc(C)cc1: [CH2-]S(=O)(=O)C(C)=Cc1ccc(C)cc1, 54.2